Computed positions (Å) and forces (kcal/mol/Å, ±0.2), distorted molecules. Atoms in the order of the SMILES, hydrogens last

**C=C[C@H](S/C=C/[Si](C)(C)C)C(C)=O**

Energy above the relaxed shape: 9.6 kcal/mol

31
positions, forces
C -4.253 0.120 0.913 -89.7 -39.6 22.9
C -3.127 0.130 0.305 85.9 18.3 -31.6
C -2.643 -0.925 -0.651 -2.6 -6.7 10.6
S -1.236 -1.922 0.001 8.2 12.9 0.0
C 0.028 -0.662 0.149 -30.4 14.0 -18.1
C 1.128 -0.840 0.875 5.7 1.7 5.4
Si 2.455 0.454 0.989 4.8 -5.4 1.1
C 1.888 1.952 0.058 40.9 4.0 -47.5
C 2.815 0.905 2.776 -16.8 -39.2 -10.5
C 4.001 -0.248 0.232 19.5 10.4 -12.4
C -2.190 -0.386 -1.992 -10.5 22.3 -25.7
C -2.399 -1.309 -3.207 17.6 5.7 25.4
O -1.761 0.760 -2.117 -6.3 -31.5 7.3
H -4.976 -0.729 0.762 17.5 20.8 2.7
H -4.600 0.873 1.588 3.0 8.9 5.1
H -2.424 0.965 0.481 -9.2 -12.6 -5.3
H -3.412 -1.707 -0.767 4.3 7.9 -4.1
H -0.222 0.273 -0.425 10.8 -23.4 15.1
H 1.230 -1.785 1.397 1.1 -2.7 1.9
H 1.017 2.375 0.484 -19.5 14.0 7.8
H 1.720 1.760 -1.052 -1.1 0.3 31.8
H 2.731 2.701 0.042 -20.3 -11.6 7.0
H 3.618 1.593 2.834 15.7 17.4 5.5
H 3.064 -0.018 3.332 0.6 10.8 -4.4
H 1.900 1.286 3.197 -4.7 10.0 8.8
H 3.858 -0.483 -0.831 -1.4 2.0 4.4
H 4.347 -1.168 0.701 -1.3 0.3 3.9
H 4.841 0.488 0.279 -13.0 -11.6 0.8
H -1.885 -0.886 -4.057 0.2 1.5 -3.9
H -3.462 -1.398 -3.404 -2.9 -1.6 0.1
H -1.973 -2.289 -2.961 -6.0 2.5 -4.1

Bond to hydrogen, length, relaxed length, force on H away from its neighbour:
C1–H14 1.125 1.083 -27.3
C1–H15 1.069 1.080 8.5
C2–H16 1.106 1.082 -16.2
C3–H17 1.103 1.091 -8.2
C5–H18 1.125 1.084 -29.5
C6–H19 1.084 1.087 3.4
C8–H20 1.058 1.090 24.8
C8–H21 1.139 1.091 -30.9
C8–H22 1.128 1.091 -23.0
C9–H23 1.059 1.091 23.5
C9–H24 1.106 1.091 -11.1
C9–H25 1.077 1.091 11.0
C10–H26 1.098 1.092 -4.5
C10–H27 1.089 1.090 1.0
C10–H28 1.118 1.091 -17.4
C12–H29 1.080 1.085 3.8
C12–H30 1.085 1.091 3.0
C12–H31 1.097 1.089 -5.5

**[N-]=[N+]=NCC(N)=O**

Energy above the relaxed shape: 8.3 kcal/mol

11
positions, forces
N 2.293 2.100 1.514 -43.2 -53.9 -46.5
N 1.648 1.365 0.870 43.3 56.3 45.8
N 1.011 0.627 0.119 11.2 6.6 -1.3
C -0.252 0.197 0.683 -25.9 -12.2 -17.9
C -1.003 -0.754 -0.270 98.5 49.1 -52.9
N -0.325 -0.938 -1.471 -72.6 -50.4 -10.3
O -2.067 -1.175 -0.042 -72.9 -34.0 23.9
H -0.111 -0.355 1.574 5.0 -10.7 25.8
H -0.944 1.014 0.882 2.5 4.9 0.3
H -0.807 -1.543 -2.198 23.7 29.5 35.6
H 0.539 -0.541 -1.678 30.4 14.9 -2.5

Bond to hydrogen, length, relaxed length, force on H away from its neighbour:
C4–H8 1.058 1.090 28.0
C4–H9 1.089 1.090 2.1
N6–H10 1.062 1.003 -52.0
N6–H11 0.973 1.003 33.6

**O=CCCCc1ccccc1**

Energy above the relaxed shape: 208.1 kcal/mol

23
positions, forces
O 0.197 1.171 -3.258 32.5 137.6 -32.4
C 0.058 0.063 -2.960 -51.8 -9.3 53.0
C -0.847 -0.336 -1.943 -93.2 -1.9 74.0
C -1.450 0.976 -1.037 -67.5 -123.4 -47.1
C -0.445 1.488 -0.069 114.9 -23.5 -167.2
C 0.207 0.475 0.654 -2.7 -97.0 131.3
C 1.543 -0.049 0.512 -86.4 132.3 -81.1
C 1.876 -0.927 1.453 337.0 53.1 -249.1
C 1.337 -1.364 2.396 -211.8 -212.9 369.8
C -0.038 -1.140 2.753 140.8 182.7 -282.5
C -0.664 -0.130 1.879 357.1 -107.7 -85.7
H 0.373 -0.626 -3.570 56.9 -104.3 -76.2
H -0.450 -1.089 -1.218 -7.4 9.1 -17.8
H -1.778 -0.818 -2.505 42.8 18.1 26.5
H -2.405 0.309 -0.407 60.2 54.1 -37.2
H -1.936 1.643 -1.821 18.3 -9.0 35.0
H 0.523 1.923 -0.757 -66.5 -5.1 37.8
H -0.950 2.149 0.409 -51.6 108.2 86.1
H 2.218 0.548 -0.290 -31.4 -46.6 46.8
H 3.109 -1.275 1.360 -77.0 19.5 2.8
H 1.721 -2.178 3.138 6.7 37.3 -38.2
H -0.648 -1.381 3.359 -155.7 -97.8 202.3
H -1.495 0.111 2.081 -264.1 86.6 49.1

Bond to hydrogen, length, relaxed length, force on H away from its neighbour:
C2–H12 0.973 1.105 140.1
C3–H13 1.118 1.095 -20.3
C3–H14 1.190 1.095 -53.4
C4–H15 1.324 1.090 -88.4
C4–H16 1.138 1.091 -37.2
C5–H17 1.265 1.088 -73.2
C5–H18 0.959 1.092 144.6
C7–H19 1.206 1.082 -71.7
C8–H20 1.285 1.081 -79.4
C9–H21 1.166 1.080 -48.1
C10–H22 0.893 1.082 270.0
C11–H23 0.889 1.083 281.7

**C=C[C@H](N/C=C\Br)c1ccc(Cl)cc1**

Energy above the relaxed shape: 11.8 kcal/mol

25
positions, forces
C -2.096 1.985 -0.514 39.5 12.9 9.7
C -2.160 0.712 -0.847 -21.9 -41.9 -24.7
C -1.037 -0.319 -0.805 7.4 45.8 20.6
N -1.457 -1.389 0.031 -13.4 -15.4 37.4
C -0.655 -2.496 0.165 12.2 13.4 -94.3
C -0.572 -3.312 1.168 33.0 -60.3 39.1
Br -1.353 -2.892 2.810 -6.9 0.9 10.7
C 0.270 0.360 -0.393 -5.2 -27.6 -0.3
C 0.729 0.254 0.906 -8.2 3.9 43.7
C 1.935 0.848 1.273 -2.7 -8.3 35.6
C 2.688 1.455 0.304 34.9 18.3 38.6
Cl 4.191 2.233 0.754 -3.2 -3.7 0.2
C 2.289 1.536 -0.973 -6.2 5.1 -57.9
C 1.085 0.963 -1.335 -9.4 -1.4 -16.6
H -1.158 2.461 -0.183 -10.7 -10.8 -3.0
H -2.908 2.648 -0.586 -24.8 10.5 -2.5
H -3.105 0.252 -1.231 16.0 14.6 10.9
H -0.868 -0.751 -1.760 -0.9 -4.4 -27.4
H -1.856 -1.154 0.940 -0.3 9.2 -11.2
H -0.135 -2.771 -0.809 -12.0 6.1 32.7
H 0.046 -4.251 1.172 -20.0 29.7 -1.7
H 0.134 -0.199 1.746 12.0 7.4 -28.2
H 2.279 0.866 2.336 -8.1 -3.7 -26.2
H 2.900 2.019 -1.736 -2.3 -3.0 7.9
H 0.779 0.963 -2.383 1.1 3.1 7.1

Bond to hydrogen, length, relaxed length, force on H away from its neighbour:
C1–H15 1.103 1.081 -14.7
C1–H16 1.051 1.080 26.0
C2–H17 1.119 1.084 -23.3
C3–H18 1.062 1.095 26.3
N4–H19 1.020 1.010 -7.7
C5–H20 1.138 1.083 -34.9
C6–H21 1.124 1.074 -35.8
C9–H22 1.125 1.082 -30.4
C10–H23 1.117 1.080 -27.5
C13–H24 1.090 1.080 -8.1
C14–H25 1.092 1.082 -7.1

**CSCC(=O)C[C@H](O)C(C)=O**

Energy above the relaxed shape: 154.6 kcal/mol

23
positions, forces
C -1.835 0.988 -3.151 32.3 29.5 48.6
S -0.846 2.370 -2.030 11.6 -84.2 -24.5
C 0.698 1.001 -1.505 -90.1 -20.7 -35.7
C -0.001 0.092 -0.509 -8.4 -107.8 -247.9
O -0.443 -1.047 -1.066 40.1 102.1 73.2
C -0.196 0.532 0.721 -73.0 100.4 202.2
C 1.033 0.016 1.619 -139.3 170.7 71.0
O 2.112 0.660 1.203 96.4 -53.3 -31.5
C 1.105 -1.384 1.722 -440.4 174.0 106.9
C -0.105 -2.022 2.248 -84.1 -41.0 -53.2
O 2.083 -1.727 1.574 502.1 -256.9 -83.9
H -2.736 1.449 -3.376 -30.2 36.9 -28.6
H -2.250 0.283 -2.446 25.2 -21.3 3.4
H -1.247 0.665 -4.010 -3.0 -1.3 11.8
H 1.380 1.702 -1.214 45.2 31.6 24.3
H 0.887 0.453 -2.436 3.0 9.8 8.3
H -1.306 0.249 1.110 64.9 7.8 -12.7
H -0.125 1.784 0.911 -5.3 -81.2 -25.7
H 0.728 0.572 2.765 13.6 -49.0 -61.9
H 2.774 -0.162 1.075 -32.6 58.8 7.0
H -0.744 -1.630 3.032 11.2 24.9 -3.6
H -0.856 -2.324 1.382 34.2 27.7 29.0
H 0.080 -2.977 2.565 26.5 -57.3 23.5

Bond to hydrogen, length, relaxed length, force on H away from its neighbour:
C1–H12 1.037 1.087 48.9
C1–H13 1.080 1.087 6.4
C1–H14 1.090 1.087 -10.5
C3–H15 1.020 1.089 58.8
C3–H16 1.097 1.088 -11.4
C6–H17 1.210 1.089 -65.5
C6–H18 1.268 1.088 -84.3
C7–H19 1.310 1.099 -78.1
O8–H20 1.063 0.970 -66.6
C10–H21 1.085 1.090 -0.2
C10–H22 1.185 1.090 -49.9
C10–H23 1.023 1.085 65.6

**O=C(O)/C=C\P**

Energy above the relaxed shape: 62.0 kcal/mol

11
positions, forces
O 0.561 -1.157 1.331 -83.6 -6.8 42.8
C 1.024 -0.541 0.431 163.2 -121.8 77.4
O 2.390 -0.862 0.260 -2.8 7.1 -11.8
C 0.760 0.295 -0.500 -199.2 230.4 -179.6
C -0.663 0.909 -0.500 123.3 -55.7 8.9
P -1.889 0.571 0.799 -43.0 -6.3 -53.2
H 2.338 -1.599 0.854 27.6 -21.2 15.7
H 1.379 0.773 -1.377 -17.2 -38.9 55.0
H -0.781 1.670 -1.256 -8.8 2.8 0.8
H -3.045 0.820 -0.211 30.8 0.6 35.9
H -2.076 -0.828 0.529 9.9 9.8 8.1

Bond to hydrogen, length, relaxed length, force on H away from its neighbour:
O3–H7 0.948 0.965 24.8
C4–H8 1.175 1.081 -65.9
C5–H9 1.079 1.084 2.4
P6–H10 1.555 1.413 -46.1
P6–H11 1.437 1.405 -12.4

**NCCOCOCC(N)=O**

Energy above the relaxed shape: 6.1 kcal/mol

22
positions, forces
N 1.631 0.041 1.355 -37.9 27.4 103.3
C 1.310 -1.315 1.039 4.3 -17.2 -20.6
C 1.443 -1.460 -0.465 -3.0 -9.7 -4.4
O 0.576 -0.630 -1.219 -0.1 -0.5 0.7
C -0.774 -0.968 -1.105 0.8 -0.2 -0.2
O -1.421 -0.338 -0.030 -0.3 0.2 0.0
C -2.156 0.824 -0.368 0.3 0.2 0.9
C -1.402 2.146 -0.383 0.3 -0.7 0.0
N -0.184 2.162 0.181 -0.6 0.1 0.4
O -1.960 3.124 -0.853 -0.4 0.8 -0.3
H 2.593 0.257 1.289 28.0 -1.4 -10.9
H 1.461 0.160 2.448 7.1 -2.1 -68.3
H 1.963 -2.068 1.495 0.3 0.6 1.3
H 0.287 -1.537 1.340 0.6 3.2 0.9
H 1.280 -2.508 -0.737 0.1 -0.7 -1.9
H 2.450 -1.184 -0.778 0.1 0.1 0.6
H -0.874 -2.044 -0.942 0.0 -0.1 0.0
H -1.248 -0.679 -2.044 0.0 0.0 0.0
H -2.631 0.719 -1.344 -0.2 -0.1 -0.4
H -2.944 0.925 0.377 0.0 -0.1 0.0
H 0.302 1.329 0.494 0.5 -0.2 -1.2
H 0.311 3.035 0.150 0.1 0.1 0.1

Bond to hydrogen, length, relaxed length, force on H away from its neighbour:
N1–H11 0.988 1.012 27.7
N1–H12 1.113 1.011 -68.4
C2–H13 1.096 1.096 0.3
C2–H14 1.089 1.089 -1.0
C3–H15 1.095 1.095 1.1
C3–H16 1.090 1.090 -0.1
C5–H17 1.093 1.093 0.1
C5–H18 1.091 1.091 0.0
C7–H19 1.091 1.091 0.5
C7–H20 1.089 1.089 0.0
N9–H21 1.014 1.014 0.0
N9–H22 1.004 1.004 0.1

**O=CCOCOCOC(F)(F)F**

Energy above the relaxed shape: 18.6 kcal/mol

19
positions, forces
O -1.387 2.047 0.007 -0.5 -0.3 -0.7
C -0.528 2.579 0.658 1.0 0.1 0.7
C 0.492 1.863 1.512 -0.7 -0.1 0.3
O 0.394 0.466 1.495 0.6 -0.2 -1.1
C 1.246 -0.146 0.571 0.3 -1.1 3.7
O 0.939 0.190 -0.759 -2.1 -1.4 -3.3
C -0.227 -0.396 -1.223 -0.2 8.5 3.3
O 0.055 -1.770 -1.558 -12.5 -16.1 22.4
C -0.831 -2.667 -1.115 -0.2 -1.1 36.0
F -2.068 -2.432 -1.563 14.1 -3.5 23.6
F -0.457 -3.865 -1.526 -6.1 13.8 21.9
F -0.928 -2.698 0.491 5.9 2.6 -105.9
H -0.435 3.680 0.693 -0.2 0.1 0.0
H 0.335 2.202 2.540 0.1 -0.1 -0.1
H 1.487 2.207 1.207 0.4 0.3 -0.2
H 2.276 0.183 0.714 -0.1 0.4 -0.2
H 1.151 -1.217 0.741 -0.7 0.3 0.1
H -1.028 -0.348 -0.488 0.5 -1.2 -0.1
H -0.502 0.118 -2.136 0.4 -1.1 -0.3

Bond to hydrogen, length, relaxed length, force on H away from its neighbour:
C2–H13 1.105 1.105 0.1
C3–H14 1.094 1.094 -0.1
C3–H15 1.096 1.096 0.5
C5–H16 1.091 1.091 0.0
C5–H17 1.089 1.089 -0.2
C7–H18 1.088 1.088 -0.5
C7–H19 1.083 1.083 -0.4